Computed conformers of F[C@H]1CC[C@@H]2CCCC[C@@H]2N1 (isolated molecules, atoms numbered as in the SMILES, hydrogens last, ±0.4 kJ/mol)

conformer: shape | relative energy (kJ/mol)
1: differs in other angles | 0.0
2: differs in other angles | 6.0
3: differs in other angles | 6.9
4: differs in other angles | 25.1